# Deprotonation enthalpies (calculated, isolated molecules, 298.15 K, ±3 kJ/mol)

## CC(C)CNS(=O)(=O)c1cccc(O)c1

ion formed	atom	deprotonation enthalpy (kJ/mol)
CC(C)CNS(=O)(=O)c1cccc([O-])c1	O	1405
CC(C)C[N-]S(=O)(=O)c1cccc(O)c1	N	1427

## O=CCCC(=O)[SiH3]

ion formed	atom	deprotonation enthalpy (kJ/mol)
O=CC[CH-]C(=O)[SiH3]	C	1444

## CC(=O)c1nc2ccc(C(=O)O)cc2[nH]1

ion formed	atom	deprotonation enthalpy (kJ/mol)
CC(=O)c1nc2ccc(C(=O)O)cc2[n-]1	N	1381
CC(=O)c1nc2ccc(C(=O)[O-])cc2[nH]1	O	1403
[CH2-]C(=O)c1nc2ccc(C(=O)O)cc2[nH]1	C	1451

## O=C1NC(=O)C(c2ccncc2)C1CO

ion formed	atom	deprotonation enthalpy (kJ/mol)
O=C1NC(=O)C(CO)[C-]1c1ccncc1	C	1374
O=C1[N-]C(=O)C(c2ccncc2)C1CO	N	1374
O=C1NC(=O)C(c2ccncc2)[C-]1CO	C	1444
O=C1NC(=O)C(c2ccncc2)C1C[O-]	O	1472